A distorted molecule, calculated positions (Å) and forces (eV/Å, ±0.009). Atoms in the order of the SMILES, hydrogens last

CC(=O)[C@@H](Br)COc1ccccc1

Energy above the relaxed shape: 0.418 eV

C1: at (3.102, 0.265, -0.133); force (-1.307, 1.167, 0.803)
C2: at (2.785, -1.181, -0.088); force (0.326, -0.906, 0.406)
O3: at (3.298, -1.996, -0.823); force (-0.181, 0.192, -0.003)
C4: at (1.810, -1.671, 0.990); force (-0.510, -0.971, -0.853)
Br5: at (2.736, -1.698, 2.677); force (0.060, 0.071, 0.240)
C6: at (0.559, -0.823, 1.108); force (0.946, -0.074, -0.406)
O7: at (-0.020, -0.801, -0.188); force (1.548, -1.042, 0.700)
C8: at (-1.088, -0.033, -0.321); force (-1.006, 0.885, -1.116)
C9: at (-1.580, 0.059, -1.629); force (-2.095, 1.129, -0.475)
C10: at (-2.737, 0.864, -1.919); force (2.355, -1.643, 0.905)
C11: at (-3.328, 1.556, -0.847); force (-1.183, 0.378, -3.710)
C12: at (-2.808, 1.498, 0.367); force (1.206, -0.182, 4.149)
C13: at (-1.668, 0.693, 0.684); force (-1.479, 1.060, -0.462)
H14: at (2.200, 0.779, -0.539); force (0.674, -0.220, 0.001)
H15: at (3.963, 0.458, -0.729); force (0.478, 0.093, -0.519)
H16: at (3.237, 0.709, 0.875); force (0.016, -0.458, -0.476)
H17: at (1.547, -2.729, 0.757); force (0.290, 0.828, 0.157)
H18: at (0.875, 0.175, 1.412); force (-0.306, 0.182, 0.097)
H19: at (-0.112, -1.255, 1.828); force (-0.367, -0.076, 0.388)
H20: at (-1.099, -0.520, -2.396); force (0.128, -0.068, -0.209)
H21: at (-3.087, 0.892, -2.945); force (-0.138, 0.162, 0.270)
H22: at (-4.168, 2.177, -1.132); force (-0.102, 0.044, 0.533)
H23: at (-3.268, 2.048, 1.229); force (0.450, -0.475, -1.033)
H24: at (-1.299, 0.705, 1.678); force (0.201, -0.073, 0.612)